Reaction energies, calculated (gas phase, 298.15 K, ±0.05 eV)

reaction: heat of reaction (eV) | ΔG (eV)
COC1(S(=O)(=O)c2ccco2)CCNC(F)(Cl)C(SC)CC1 = COC1(S(=O)(=O)c2ccco2)CCNC(F)=C(SC)CC1 + Cl: 0.601 | 0.101
COC1(S(=O)(=O)c2nc(C(N)=O)no2)CCCC2CCC21O + C = COC1(S(=O)(=O)c2nc(C)no2)CCCC2CCC21O + NC=O: 0.155 | 0.032
COC1(S(C)(=O)=O)SCNC2CCCC21 + OO = COC1(S(C)(=O)=O)C2CCCC2NCS1=O + O: -2.108 | -2.048